Computed acidities of N#CCC#N (gas phase, 298.15 K, ±1.7 kJ/mol)

ion formed: atom; deprotonation enthalpy (kJ/mol)
N#C[CH-]C#N: C; 1402.5